# Computed electron affinities of radicals (gas phase, 298.15 K, ±0.5 kcal/mol)

radical	anion	electron affinity (kcal/mol)
O=C[CH]C(=O)OCCO	O=C[CH-]C(=O)OCCO	74.7
[CH2]S(=O)(=O)COC(=O)NCBr	[CH2-]S(=O)(=O)COC(=O)NCBr	61.0
CS(=O)(=O)[CH]OC(=O)NCBr	CS(=O)(=O)[CH-]OC(=O)NCBr	54.3
CS(=O)(=O)COC(=O)[N]CBr	CS(=O)(=O)COC(=O)[N-]CBr	93.2
CC[N]c1nc(CC(=O)O)ncc1C(N)=O	CC[N-]c1nc(CC(=O)O)ncc1C(N)=O	87.6
CCNc1nc([CH]C(=O)O)ncc1C(N)=O	CCNc1nc([CH-]C(=O)O)ncc1C(N)=O	69.5
CCNc1nc(CC([O])=O)ncc1C(N)=O	CCNc1nc(CC(=O)[O-])ncc1C(N)=O	83.9
CCNc1nc(CC(=O)O)ncc1C([NH])=O	CCNc1nc(CC(=O)O)ncc1C([NH-])=O	91.9
[CH2]C(=O)OCC(C)(C)C=O	[CH2-]C(=O)OCC(C)(C)C=O	48.0
C=Cc1ccc(C[NH])nn1	C=Cc1ccc(C[NH-])nn1	31.2
FC(F)(F)c1ccc(C2=CC=C[N]2)cc1	FC(F)(F)c1ccc(-c2ccc[n-]2)cc1	61.7
CC(C)([CH]C(N)=O)C(F)(F)F	CC(C)([CH-]C(N)=O)C(F)(F)F	45.0
CC(C)(CC([NH])=O)C(F)(F)F	CC(C)(CC([NH-])=O)C(F)(F)F	74.1
COC(=O)[C](O)C(O)CCc1ccccc1	COC(=O)[C-](O)C(O)CCc1ccccc1	35.9
COC(=O)C([O])C(O)CCc1ccccc1	COC(=O)C([O-])C(O)CCc1ccccc1	69.7
COC(=O)C(O)C([O])CCc1ccccc1	COC(=O)C(O)C([O-])CCc1ccccc1	67.0
N#C[C](Cc1ccncc1)C(N)=O	N#C[C-](Cc1ccncc1)C(N)=O	65.8
N#CC(Cc1ccncc1)C([NH])=O	N#CC(Cc1ccncc1)C([NH-])=O	87.2
[CH2]S(=O)(=O)CC(O)CCO	[CH2-]S(=O)(=O)CC(O)CCO	61.3
CS(=O)(=O)[CH]C(O)CCO	CS(=O)(=O)[CH-]C(O)CCO	57.2
CS(=O)(=O)CC([O])CCO	CS(=O)(=O)CC([O-])CCO	70.2